Conformers of Cc1nc(CN)n[nH]1 (computed, isolated molecules, atoms numbered as in the SMILES, hydrogens last, from a machine-learned potential, ±0.004 eV)

conformer: shape | ΔE (eV)
- 1: N3-C4-C5-N6 -59°; C4-C5-N6-H14 54° | 0.000
- 2: N3-C4-C5-N6 -179°; C4-C5-N6-H14 57° | 0.013
- 3: N3-C4-C5-N6 52°; C4-C5-N6-H14 -53° | 0.041
- 4: N3-C4-C5-N6 -158°; C4-C5-N6-H14 -45° | 0.069